Electron affinities of radicals, computed (isolated molecules, 298.15 K, ±2 kJ/mol):

{"radical": "CC1=C[N]c2cc(N)ccc21", "anion": "Cc1c[n-]c2cc(N)ccc12", "electron_affinity_kj_per_mol": 196.5}
{"radical": "Cc1c[nH]c2cc([NH])ccc12", "anion": "Cc1c[nH]c2cc([NH-])ccc12", "electron_affinity_kj_per_mol": 134.8}
{"radical": "CC1=C[N]c2cc(O)ccc21", "anion": "Cc1c[n-]c2cc(O)ccc12", "electron_affinity_kj_per_mol": 213.8}
{"radical": "Cc1c[nH]c2cc([O])ccc12", "anion": "Cc1c[nH]c2cc([O-])ccc12", "electron_affinity_kj_per_mol": 188.0}
{"radical": "CC1=C[N]c2cc(S(C)(=O)=O)ccc21", "anion": "Cc1c[n-]c2cc(S(C)(=O)=O)ccc12", "electron_affinity_kj_per_mol": 284.9}
{"radical": "[CH2]S(=O)(=O)c1ccc2c(C)c[nH]c2c1", "anion": "[CH2-]S(=O)(=O)c1ccc2c(C)c[nH]c2c1", "electron_affinity_kj_per_mol": 215.0}
{"radical": "CC1=C[N]c2cc([N+](=O)[O-])ccc21", "anion": "Cc1c[n-]c2cc([N+](=O)[O-])ccc12", "electron_affinity_kj_per_mol": 292.8}
{"radical": "Cc1ccc2c(c1)[N]C=C2c1ccccc1", "anion": "Cc1ccc2c(-c3ccccc3)c[n-]c2c1", "electron_affinity_kj_per_mol": 240.1}
{"radical": "Cc1ccc2c(C([NH])=O)c[nH]c2c1", "anion": "Cc1ccc2c(C([NH-])=O)c[nH]c2c1", "electron_affinity_kj_per_mol": 272.9}
{"radical": "Cc1ccc2c(c1)[N]C=C2C(N)=O", "anion": "Cc1ccc2c(C(N)=O)c[n-]c2c1", "electron_affinity_kj_per_mol": 281.3}
{"radical": "Cc1ccc2c(C[NH])c[nH]c2c1", "anion": "Cc1ccc2c(C[NH-])c[nH]c2c1", "electron_affinity_kj_per_mol": 81.3}
{"radical": "Cc1ccc2c(c1)[N]C=C2CN", "anion": "Cc1ccc2c(CN)c[n-]c2c1", "electron_affinity_kj_per_mol": 235.1}
{"radical": "Cc1ccc2c(c1)[N]C=C2Cc1ccccc1", "anion": "Cc1ccc2c(Cc3ccccc3)c[n-]c2c1", "electron_affinity_kj_per_mol": 232.5}
{"radical": "Cc1ccc2c([NH])c[nH]c2c1", "anion": "Cc1ccc2c([NH-])c[nH]c2c1", "electron_affinity_kj_per_mol": 95.9}
{"radical": "Cc1ccc2c(c1)[N]C=C2N", "anion": "Cc1ccc2c(N)c[n-]c2c1", "electron_affinity_kj_per_mol": 173.7}
{"radical": "Cc1ccc2c([O])c[nH]c2c1", "anion": "Cc1ccc2c([O-])c[nH]c2c1", "electron_affinity_kj_per_mol": 146.5}
{"radical": "Cc1ccc2c(c1)[N]C=C2O", "anion": "Cc1ccc2c(O)c[n-]c2c1", "electron_affinity_kj_per_mol": 196.7}
{"radical": "Cc1ccc2c([S])c[nH]c2c1", "anion": "Cc1ccc2c([S-])c[nH]c2c1", "electron_affinity_kj_per_mol": 183.8}
{"radical": "Cc1ccc2c(c1)[N]C=C2S", "anion": "Cc1ccc2c(S)c[n-]c2c1", "electron_affinity_kj_per_mol": 238.3}
{"radical": "Cc1ccc2c(c1)[N]C=C2[N+](=O)[O-]", "anion": "Cc1ccc2c([N+](=O)[O-])c[n-]c2c1", "electron_affinity_kj_per_mol": 331.0}